**Conformers (calculated, isolated molecules, atoms numbered as in the SMILES, hydrogens last, machine-learned potential, ±0.004 eV)**

**Cc1cc([C@@](C)(N)C(=O)Oc2cc(C(F)(F)F)sn2)ccn1**

conformer: shape, relative energy (eV)
- 1: C3-C4-C5-C6 72°; C4-C5-N7-H30 69°; C4-C5-C8-O9 112°; C5-C8-O10-C11 177°; C8-O10-C11-C12 -44°, 0.000
- 2: C3-C4-C5-C6 -107°; C4-C5-N7-H30 69°; C4-C5-C8-O9 108°; C5-C8-O10-C11 178°; C8-O10-C11-C12 -48°, 0.011
- 3: C3-C4-C5-C6 73°; C4-C5-N7-H30 67°; C4-C5-C8-O9 108°; C5-C8-O10-C11 179°; C8-O10-C11-C12 30°, 0.019
- 4: C3-C4-C5-C6 65°; C4-C5-N7-H30 54°; C4-C5-C8-O9 102°; C5-C8-O10-C11 175°; C8-O10-C11-C12 -46°, 0.055
- 5: C3-C4-C5-C6 173°; C4-C5-N7-H30 59°; C4-C5-C8-O9 -109°; C5-C8-O10-C11 -173°; C8-O10-C11-C12 61°, 0.058

**Cc1cc(C(C)C)c(C)cc1SC#Cc1ncno1**

- 1: C3-C4-C5-C6 -87°; C10-C11-S12-C13 -120°, 0.000
- 2: C3-C4-C5-C6 -35°; C10-C11-S12-C13 119°, 0.002
- 3: C3-C4-C5-C6 87°; C10-C11-S12-C13 -119°, 0.003
- 4: C3-C4-C5-C6 53°; C10-C11-S12-C13 118°, 0.008